Calculated geometry and vibrations of CN(C)/C=[O+]\[O-], C3H7NO2 (gas phase, Å, at the energy minimum):

Harmonic vibrations (cm^-1): 72, 154, 181, 284, 299, 342, 424, 482, 716, 784, 884, 938, 1080, 1125, 1140, 1191, 1275, 1390, 1413, 1445, 1474, 1489, 1501, 1514, 1534, 1721, 3033, 3046, 3104, 3115, 3153, 3174, 3189
Zero-point energy: 279.1 kJ/mol
Entropy at 298.15 K (vibrations below 60 cm^-1 counted as 60): 342.5 J/(mol K)
Rotational constants (GHz): 7.058, 2.647, 1.973

13
CN(C)/C=[O+]\[O-]
H 0.30 1.32 1.45
H 0.33 -1.13 1.79
H 0.05 1.93 -0.22
O -1.29 1.79 -1.63
O -1.57 0.39 -1.70
H 1.61 -1.29 0.57
H 0.09 -2.18 0.38
C 0.52 1.18 0.39
C 0.53 -1.25 0.72
H -1.21 -1.42 -1.06
N -0.02 -0.13 -0.01
H 1.60 1.16 0.25
C -0.94 -0.38 -0.93